Distorted molecules: calculated positions (Å) and forces (eV/Å, ±0.009); atoms in the order of the SMILES, hydrogens last

# C=C(C)/C=C/C=C/C=C\CC(C)=O

Energy above the relaxed shape: 2.725 eV

C1: at (-4.720, 2.434, 0.731); force (4.481, -1.501, 1.490)
C2: at (-3.382, 1.921, 1.023); force (-5.465, 1.683, -1.641)
C3: at (-2.877, 1.869, 2.346); force (-3.435, -1.808, 5.326)
C4: at (-2.604, 1.476, -0.028); force (1.475, -0.336, -3.555)
C5: at (-1.318, 1.000, 0.051); force (-1.046, -0.085, 2.245)
C6: at (-0.560, 0.517, -1.026); force (4.203, -0.781, 1.749)
C7: at (0.788, 0.055, -0.834); force (-4.712, 1.713, -2.494)
C8: at (1.644, -0.252, -1.896); force (-5.367, 0.790, -4.988)
C9: at (2.804, -0.777, -1.925); force (5.372, -2.171, 1.230)
C10: at (3.614, -1.070, -0.584); force (2.196, -0.544, -4.062)
C11: at (3.621, -2.544, -0.344); force (3.380, -3.063, -2.430)
C12: at (2.403, -3.132, 0.313); force (0.880, -0.407, 1.337)
O13: at (4.612, -3.275, -0.798); force (-4.217, 2.988, 2.135)
H14: at (-5.335, 2.764, 1.544); force (-0.271, 0.125, 0.067)
H15: at (-4.989, 2.548, -0.284); force (-0.491, 0.020, -0.748)
H16: at (-2.630, 0.841, 2.801); force (-0.295, 1.183, -1.153)
H17: at (-3.770, 2.236, 3.109); force (2.383, -0.618, -1.761)
H18: at (-2.043, 2.449, 2.500); force (1.885, 1.516, 0.366)
H19: at (-3.009, 1.601, -1.071); force (0.234, -0.261, 1.125)
H20: at (-0.910, 0.931, 1.093); force (-0.068, -0.055, -1.115)
H21: at (-0.941, 0.630, -1.983); force (-0.585, 0.050, -1.806)
H22: at (1.107, -0.046, 0.112); force (1.083, -0.207, 3.306)
H23: at (1.079, -0.203, -3.022); force (1.551, 0.207, 3.067)
H24: at (3.316, -1.046, -2.869); force (-0.402, 0.171, 0.817)
H25: at (4.696, -0.774, -0.793); force (-1.442, -0.209, 0.504)
H26: at (3.200, -0.524, 0.175); force (-0.931, 1.299, 2.031)
H27: at (2.507, -4.261, 0.332); force (-0.460, 1.498, -0.001)
H28: at (2.470, -2.702, 1.372); force (-0.369, -0.811, -1.123)
H29: at (1.470, -2.739, -0.127); force (0.430, -0.386, 0.081)

# O=C[C@H](COC(F)(F)F)c1ccc(F)cc1

Energy above the relaxed shape: 9.618 eV

O1: at (-2.214, 2.145, 1.252); force (-3.130, 7.761, 18.368)
C2: at (-2.044, 1.700, 0.318); force (3.993, -9.382, -19.983)
C3: at (-1.405, 0.272, -0.250); force (8.837, 9.598, 13.911)
C4: at (-0.963, -0.465, 1.569); force (-4.611, -1.273, -6.815)
O5: at (-0.660, -1.771, 1.026); force (-0.228, 1.810, 4.750)
C6: at (-0.391, -2.541, 2.234); force (0.040, 1.408, -6.140)
F7: at (0.597, -2.015, 2.858); force (1.320, 0.297, 1.604)
F8: at (-1.417, -2.653, 3.002); force (-0.704, -0.733, 0.746)
F9: at (-0.022, -3.607, 1.585); force (0.374, -2.961, 1.492)
C10: at (-0.182, 0.561, -0.759); force (7.334, -1.482, -2.626)
C11: at (0.281, -0.299, -1.825); force (-10.623, 0.672, 4.968)
C12: at (1.292, -0.186, -2.492); force (10.495, 3.011, -3.930)
C13: at (2.267, 0.807, -2.052); force (-5.303, -1.083, 2.650)
F14: at (3.348, 0.786, -2.636); force (5.510, 0.463, -3.142)
C15: at (2.091, 1.641, -0.916); force (-2.447, -5.416, -4.146)
C16: at (0.968, 1.260, -0.235); force (-5.230, 4.675, 3.675)
H17: at (-2.171, 2.156, -0.679); force (-0.671, 1.319, -0.397)
H18: at (-2.090, -0.160, -0.542); force (-11.275, -8.374, -5.879)
H19: at (-0.321, 0.134, 2.039); force (3.464, 1.772, 1.235)
H20: at (-1.921, -0.367, 2.025); force (-0.735, -0.610, 0.425)
H21: at (-0.541, -0.806, -2.225); force (-0.945, -1.665, -0.503)
H22: at (1.532, -0.772, -3.346); force (0.211, -0.332, -0.541)
H23: at (2.935, 2.114, -0.730); force (3.168, 2.810, 1.914)
H24: at (0.627, 2.062, 0.645); force (1.159, -2.288, -1.636)

# C=C(C)[C@H](Br)COC

Energy above the relaxed shape: 1.263 eV

C1: at (1.041, 0.295, 2.297); force (0.036, -1.105, -2.852)
C2: at (1.048, 0.154, 0.913); force (-1.865, -2.039, 6.840)
C3: at (1.538, 1.176, 0.105); force (1.500, 0.559, -5.596)
C4: at (0.422, -1.102, 0.476); force (2.300, 2.495, -5.220)
Br5: at (1.891, -2.160, -0.357); force (0.392, -0.525, 0.092)
C6: at (-0.414, -0.865, -0.761); force (-3.238, 0.496, 0.219)
O7: at (-1.530, -0.030, -0.323); force (2.336, -0.085, 2.332)
C8: at (-2.441, 0.332, -1.259); force (-1.254, -2.056, -0.202)
H9: at (0.691, -0.449, 2.987); force (-0.239, -0.322, -0.094)
H10: at (1.535, 1.105, 2.709); force (0.676, 1.659, 0.850)
H11: at (0.769, 1.672, -0.548); force (0.486, -0.531, 0.592)
H12: at (2.321, 0.726, -0.652); force (-1.360, 0.830, 1.152)
H13: at (2.052, 1.933, 0.603); force (0.673, 1.105, 1.124)
H14: at (0.031, -1.746, 1.138); force (-1.499, -1.684, 2.562)
H15: at (0.037, -0.370, -1.627); force (0.565, -0.214, 0.378)
H16: at (-0.912, -1.779, -1.076); force (0.435, -0.419, -0.342)
H17: at (-1.994, 0.794, -2.075); force (0.669, 1.495, -1.502)
H18: at (-2.857, -0.597, -1.661); force (-0.599, -0.013, -0.270)
H19: at (-3.233, 0.888, -0.782); force (-0.016, 0.357, -0.063)

# CC(=O)C1=CCC[C@H]1C(N)=O

Energy above the relaxed shape: 0.396 eV

C1: at (-1.372, 0.504, -2.564); force (-0.089, -1.049, -0.347)
C2: at (-0.987, -0.406, -1.417); force (0.157, 0.290, -1.065)
O3: at (-1.528, -1.490, -1.292); force (-0.200, -0.325, 0.349)
C4: at (0.086, 0.026, -0.540); force (0.482, 0.003, 1.560)
C5: at (0.710, 1.216, -0.551); force (-0.044, -0.562, 0.656)
C6: at (1.685, 1.364, 0.583); force (2.533, -0.887, -1.711)
C7: at (1.841, -0.126, 1.044); force (2.041, 0.839, 0.246)
C8: at (0.576, -0.789, 0.685); force (-2.284, -0.814, -0.745)
C9: at (-0.493, -0.747, 1.834); force (1.635, 0.707, -1.167)
N10: at (-1.556, -1.507, 1.659); force (-1.563, -1.276, -1.020)
O11: at (-0.328, -0.040, 2.789); force (0.313, 0.936, 1.426)
H12: at (-1.817, 1.401, -2.211); force (-0.429, 0.804, 0.364)
H13: at (-2.070, -0.032, -3.205); force (-0.100, 0.057, 0.161)
H14: at (-0.528, 0.769, -3.177); force (0.490, 0.113, -0.043)
H15: at (0.499, 1.964, -1.263); force (-0.114, 0.864, -0.666)
H16: at (1.343, 1.979, 1.364); force (-0.717, 0.803, 0.939)
H17: at (2.704, 1.816, 0.239); force (-1.745, -0.773, 0.500)
H18: at (2.064, -0.185, 2.111); force (-0.091, -0.023, -0.130)
H19: at (2.699, -0.597, 0.495); force (-0.802, 0.441, 0.385)
H20: at (0.656, -1.833, 0.396); force (0.282, -0.178, -0.017)
H21: at (-2.327, -1.401, 2.322); force (0.546, -0.149, -0.663)
H22: at (-1.681, -1.885, 0.706); force (-0.301, 0.178, 0.987)

# CC(=O)N[SiH2]CCCO

Energy above the relaxed shape: 4.666 eV

C1: at (1.014, -0.830, 3.352); force (0.135, 8.503, -5.346)
C2: at (0.293, -0.429, 2.012); force (1.811, -7.592, -3.096)
O3: at (0.231, -1.291, 0.983); force (0.564, 2.621, 3.971)
N4: at (-0.241, 0.696, 1.809); force (-2.555, 5.978, -0.229)
Si5: at (-1.127, 1.183, 0.166); force (-0.832, -5.586, 3.621)
C6: at (-0.013, 1.353, -1.112); force (-3.857, -5.279, -5.883)
C7: at (0.715, 0.075, -1.678); force (2.654, 3.517, -1.735)
C8: at (-0.094, -0.966, -2.269); force (-3.703, -2.025, 7.483)
O9: at (-1.099, -0.517, -2.995); force (2.408, 6.325, -1.768)
H10: at (1.386, -1.677, 3.303); force (2.958, -8.022, -0.616)
H11: at (0.390, -0.684, 4.079); force (-3.408, 0.724, 4.427)
H12: at (1.868, -0.119, 3.418); force (-0.566, -0.252, 0.275)
H13: at (-0.233, 1.397, 2.585); force (0.047, -0.982, -0.961)
H14: at (-1.704, 2.339, 0.502); force (-1.488, 3.104, 0.981)
H15: at (-2.201, 0.074, -0.009); force (0.835, 1.036, 0.062)
H16: at (-0.656, 1.740, -2.012); force (0.983, -0.456, 1.529)
H17: at (0.648, 2.002, -0.943); force (5.279, 5.325, 1.335)
H18: at (1.301, 0.561, -2.572); force (-0.467, -0.892, 1.434)
H19: at (1.462, -0.281, -0.956); force (-0.502, -0.199, -0.314)
H20: at (-0.695, -1.432, -1.267); force (1.560, 0.830, -1.566)
H21: at (0.372, -1.840, -2.459); force (2.066, -2.424, -2.049)
H22: at (-1.733, -1.041, -3.279); force (-3.921, -4.251, -1.557)

# CSC[C@H](CF)CC=O

Energy above the relaxed shape: 10.645 eV

C1: at (-0.796, 2.459, -0.263); force (4.357, 1.164, -1.010)
S2: at (-0.690, 1.489, 1.336); force (-1.151, -0.461, -3.125)
C3: at (-1.005, -0.223, 0.394); force (-13.315, 7.696, 6.263)
C4: at (0.003, -0.747, -0.184); force (4.008, -3.484, -8.659)
C5: at (-0.586, -1.959, -0.805); force (2.805, -6.353, 0.776)
F6: at (-0.751, -2.819, 0.324); force (-0.967, -0.597, 1.202)
C7: at (1.118, -0.924, 0.687); force (4.617, 2.673, -18.706)
C8: at (1.964, 0.209, 0.252); force (-3.032, -15.260, 25.742)
O9: at (2.174, 0.979, -0.369); force (4.646, 19.225, -20.983)
H10: at (-0.445, 3.488, -0.070); force (-0.861, -0.048, 0.661)
H11: at (-1.585, 2.547, -1.015); force (-0.565, -0.774, 0.939)
H12: at (0.204, 2.280, -0.907); force (-2.138, -0.627, 1.171)
H13: at (-1.574, -0.694, 1.272); force (1.582, -0.298, -1.219)
H14: at (-1.972, -0.060, -0.326); force (2.328, 0.202, 1.521)
H15: at (0.303, -0.247, -1.189); force (-0.193, 0.214, 1.624)
H16: at (0.349, -2.654, -1.153); force (-2.269, 2.083, -1.105)
H17: at (-1.602, -2.143, -1.264); force (1.507, 1.404, -0.417)
H18: at (1.762, -1.552, 0.127); force (0.686, -2.487, 0.345)
H19: at (0.966, -1.091, 1.507); force (-2.144, -2.679, 15.855)
H20: at (2.457, 0.662, 1.519); force (0.098, -1.594, -0.876)

# CC(=O)N/C=C\N(C)CC(C)(C)C

Energy above the relaxed shape: 5.880 eV

C1: at (-1.316, 3.288, -2.336); force (-0.429, 4.744, 3.250)
C2: at (-2.172, 2.673, -1.268); force (-0.041, -1.343, 1.754)
O3: at (-3.205, 3.141, -0.760); force (2.117, -0.838, -1.328)
N4: at (-1.595, 1.430, -0.790); force (1.323, 4.883, -5.370)
C5: at (-2.166, 0.773, 0.168); force (2.161, -7.643, 2.391)
C6: at (-1.560, -0.537, 0.436); force (-8.347, 7.235, 3.089)
N7: at (-0.634, -1.068, -0.259); force (5.278, -3.453, -1.918)
C8: at (-1.044, -2.073, -1.246); force (-1.550, 5.882, -3.740)
C9: at (0.330, -1.686, 0.694); force (7.192, 2.455, -10.968)
C10: at (1.558, -0.899, 1.017); force (-0.470, 4.260, 4.122)
C11: at (2.458, -0.458, -0.142); force (-5.266, 1.667, -0.793)
C12: at (1.016, 0.442, 1.822); force (2.443, 0.394, -3.467)
C13: at (2.448, -1.581, 2.096); force (-2.062, -3.003, -6.236)
H14: at (-1.096, 4.478, -1.954); force (-0.384, -3.284, -0.822)
H15: at (-0.401, 2.867, -2.583); force (1.494, -1.080, -0.136)
H16: at (-1.878, 3.488, -3.166); force (-1.491, 0.193, -2.314)
H17: at (-0.779, 1.066, -1.399); force (-2.003, 0.365, 2.021)
H18: at (-3.066, 1.052, 0.651); force (-0.351, 0.711, 0.233)
H19: at (-2.077, -0.996, 1.254); force (-0.017, -0.900, 0.598)
H20: at (-1.591, -2.883, -0.936); force (-0.847, -2.178, 0.871)
H21: at (-1.757, -1.442, -2.129); force (1.249, -1.662, 2.754)
H22: at (-0.225, -2.106, -1.896); force (1.438, -1.630, -0.590)
H23: at (-0.053, -2.200, 1.327); force (-5.163, -5.058, 8.759)
H24: at (0.861, -2.600, 0.153); force (-1.043, 1.306, 0.053)
H25: at (2.765, -1.336, -0.513); force (1.550, -3.142, -1.973)
H26: at (1.745, 0.035, -0.934); force (1.463, -0.810, 1.243)
H27: at (3.269, 0.172, 0.013); force (1.169, 1.151, 0.952)
H28: at (0.477, 0.221, 2.684); force (-1.206, -0.495, 1.247)
H29: at (0.458, 1.045, 1.063); force (0.169, -0.327, 1.024)
H30: at (1.913, 1.040, 2.120); force (-0.627, -0.408, -0.205)
H31: at (1.910, -1.829, 2.900); force (-1.763, -0.686, 3.296)
H32: at (3.203, -0.940, 2.207); force (3.293, 1.875, 0.952)
H33: at (2.677, -2.538, 1.520); force (0.725, 0.817, 1.253)

# C=CCCC(=O)[S@](C)=O

Energy above the relaxed shape: 1.012 eV

C1: at (0.571, 1.820, -0.231); force (1.327, 2.587, 2.785)
C2: at (-0.462, 1.753, -0.977); force (-2.108, -2.845, -3.749)
C3: at (-0.775, 0.415, -1.803); force (-0.923, 2.064, -0.245)
C4: at (0.021, -0.809, -1.335); force (-4.846, -1.117, -1.521)
C5: at (-0.457, -1.200, 0.045); force (1.084, -0.734, -0.836)
O6: at (-1.569, -1.339, 0.418); force (-2.174, 0.274, 0.082)
S7: at (0.795, -1.780, 1.204); force (3.201, 0.606, -1.457)
C8: at (0.263, -0.843, 2.549); force (-2.059, 1.950, 0.818)
O9: at (2.090, -1.117, 0.714); force (-1.126, -1.096, 0.666)
H10: at (1.185, 1.031, 0.026); force (1.259, -1.640, 0.214)
H11: at (0.754, 2.740, 0.335); force (0.138, -0.213, -0.309)
H12: at (-1.063, 2.596, -1.239); force (-0.404, 0.366, 0.100)
H13: at (-0.612, 0.649, -2.922); force (-0.173, -0.510, 1.737)
H14: at (-1.879, 0.235, -1.659); force (1.069, -0.047, -0.324)
H15: at (-0.240, -1.658, -2.096); force (0.401, 1.171, 1.626)
H16: at (1.004, -0.666, -1.378); force (3.988, 0.552, 0.055)
H17: at (0.291, 0.257, 2.329); force (0.325, -1.008, 0.007)
H18: at (0.863, -1.061, 3.412); force (0.216, -0.209, 0.278)
H19: at (-0.815, -1.063, 2.727); force (0.804, -0.151, 0.074)